Computed enthalpies of isomers of C6H13NSi (isolated molecules, 298.15 K, ±1.5 kJ/mol):

isomer: ΔH relative to the lowest isomer listed (kJ/mol)
NC/C=C/[C@@H]1C[C@@H]1[SiH3]: 221
CN(C)CC=C=C[SiH3]: 273
C=C/C=N\[Si](C)(C)C: 0
CC(C)/N=C/C=C/[SiH3]: 156
CN(C)/C=C/C=C/[SiH3]: 196
C[Si](C)(C)C1=C[C@@H]1N: 167
C=C/C=C/N(C)C[SiH3]: 221
CC(C)[C@@H](C#N)C[SiH3]: 78